# Calculated geometry (gas phase, Å, at the energy minimum)

23
C8H14O
H 0.309 -0.734 -1.897
C 1.338 1.434 0.814
H -1.223 0.941 1.931
H 1.957 2.285 0.524
O -0.310 1.783 -0.862
C -1.725 -1.320 -1.527
H -0.263 -2.588 0.500
H 1.356 1.361 1.902
C -0.072 1.712 0.325
C 1.116 -1.048 0.666
H 2.932 0.042 0.437
H -1.991 -0.394 -1.020
C 1.877 0.148 0.178
H -0.869 2.655 2.070
H -2.097 2.103 0.897
H 1.812 0.246 -0.903
C -1.146 1.871 1.365
H 1.297 -1.325 1.700
H -2.044 -1.237 -2.565
H 0.028 -2.464 -2.011
C 0.221 -1.767 -0.021
H -2.282 -2.137 -1.066
C -0.220 -1.566 -1.438

Structure: CC/C=C\CCC(C)=O